Computed dissociation curves (gas phase, molecules kept rigid in the shapes that they have in contact, zero with the same shapes far apart, ±0.4 kJ/mol)

O=C(O)CNF and N-methylacetamide, CNC(C)=O, H···O

distance (Å)	interaction energy (kJ/mol)
1.19	-18.0
1.39	-75.1
1.59	-86.7
1.79	-80.9
1.99	-69.5
2.29	-52.0
2.59	-38.0
3.09	-22.8
3.59	-14.4
4.59	-6.6
5.59	-3.5
7.59	-1.5

CC1=C[C@@H]1C=O and dimethylamine, CNC, O···H

distance (Å)	interaction energy (kJ/mol)
1.80	-5.3
2.00	-13.5
2.20	-15.3
2.40	-14.4
2.60	-12.5
2.90	-9.6
3.20	-7.2
3.70	-4.4
4.20	-2.8
5.20	-1.3
6.20	-0.7
8.20	-0.3

CS[C@@H](C)F and methanethiol, CS, S···S

distance (Å)	interaction energy (kJ/mol)
3.24	-10.6
3.44	-16.0
3.64	-17.3
3.84	-16.4
4.04	-14.6
4.34	-11.6
4.64	-8.8
5.14	-5.4
5.64	-3.3
6.64	-1.4
7.64	-0.7
9.64	-0.2

NC(=O)NO and chlorobenzene, Clc1ccccc1, H···Cl

distance (Å)	interaction energy (kJ/mol)
2.04	-9.8
2.24	-24.1
2.44	-27.1
2.64	-25.3
2.84	-21.9
3.14	-16.5
3.44	-12.2
3.94	-7.4
4.44	-4.6
5.44	-2.2
6.44	-1.2
8.44	-0.5

dimethyl ether, COC and fluorobenzene, Fc1ccccc1, O···C

distance (Å)	interaction energy (kJ/mol)
2.93	-5.3
3.13	-13.0
3.33	-14.7
3.53	-13.7
3.73	-11.9
4.03	-9.0
4.33	-6.6
4.83	-3.9
5.33	-2.4
6.33	-1.1
7.33	-0.6
9.33	-0.2

furan, c1ccoc1 and acetone, CC(C)=O, C···C

distance (Å)	interaction energy (kJ/mol)
2.96	-6.9
3.16	-13.6
3.36	-15.0
3.56	-14.1
3.76	-12.4
4.06	-9.6
4.36	-7.2
4.86	-4.5
5.36	-2.8
6.36	-1.3
7.36	-0.7
9.36	-0.3